Electron affinities of radicals (computed, isolated molecules, 298.15 K, ±0.5 kcal/mol)

radical: anion; electron affinity (kcal/mol)
- [NH]c1cccc(C=CCC=O)c1: [NH-]c1cccc(C=CCC=O)c1; 43.9
- Nc1cccc(C=C[CH]C=O)c1: Nc1cccc(C=C[CH-]C=O)c1; 48.6
- [CH2]S(=O)(=O)c1cccc(C(C)(C)C)n1: [CH2-]S(=O)(=O)c1cccc(C(C)(C)C)n1; 55.0